**Bonds broken and formed, calculated (gas phase, 298.15 K, bond dissociation enthalpies in kJ/mol, ±1.9 kJ/mol)**

CC(O)=CC(N)=O + hydrogen chloride, Cl → NC(=O)Cl + C=C(C)O: ΔH 73 kJ/mol
  broken: C-C in CC(O)=CC(N)=O 470, Cl-H in hydrogen chloride, Cl 431
  formed: C-Cl in NC(=O)Cl 353, C-H in C=C(C)O 475

CC(O)=CCCl + hydrogen bromide, Br → CC(O)=CCBr + hydrogen chloride, Cl: ΔH -12 kJ/mol
  broken: C-Cl in CC(O)=CCCl 289, Br-H in hydrogen bromide, Br 365
  formed: C-Br in CC(O)=CCBr 235, Cl-H in hydrogen chloride, Cl 431